**Geometry and vibrations (computed, gas phase, Å, at the energy minimum)**

N#Cc1ccc(/C=C/C=C/Cl)cc1, C11H8ClN

21
N#Cc1ccc(/C=C/C=C/Cl)cc1
N -1.124 -2.555 5.008
C -0.810 -2.052 4.013
C -0.422 -1.429 2.782
C 0.927 -1.318 2.448
C 1.289 -0.712 1.256
C 0.327 -0.208 0.374
C 0.775 0.422 -0.866
C -0.008 0.944 -1.827
C 0.531 1.553 -3.023
C -0.254 2.071 -3.973
Cl 0.374 2.801 -5.396
C -1.024 -0.329 0.726
C -1.398 -0.931 1.913
H 1.679 -1.703 3.121
H 2.336 -0.626 0.999
H 1.850 0.463 -1.007
H -1.087 0.923 -1.732
H 1.607 1.586 -3.142
H -1.333 2.069 -3.919
H -1.793 0.051 0.069
H -2.442 -1.020 2.177

Vibrational wavenumbers, cm⁻¹: 20, 56, 59, 98, 141, 185, 194, 264, 266, 324, 395, 405, 457, 476, 540, 554, 562, 657, 730, 741, 794, 842, 844, 846, 883, 887, 941, 974, 988, 1004, 1037, 1130, 1166, 1197, 1216, 1232, 1243, 1304, 1316, 1331, 1334, 1360, 1443, 1546, 1601, 1635, 1656, 1682, 2278, 3150, 3164, 3179, 3186, 3198, 3209, 3212, 3213
Zero-point energy: 97.7 kcal/mol
Entropy at 298.15 K (vibrations below 60 cm^-1 counted as 60): 461.6 J/(mol K)
Rotational constants (GHz): 4.297, 0.183, 0.176

N#Cc1ccc(/C=C/C=C\Cl)cc1, C11H8ClN

21
N#Cc1ccc(/C=C/C=C\Cl)cc1
N -5.409 0.401 -1.775
C -4.325 0.228 -1.406
C -2.984 0.013 -0.948
C -2.555 -1.274 -0.623
C -1.256 -1.471 -0.182
C -0.361 -0.403 -0.055
C 0.995 -0.675 0.416
C 1.974 0.231 0.592
C 3.288 -0.135 1.064
C 4.312 0.704 1.262
Cl 4.221 2.401 0.977
C -0.810 0.884 -0.386
C -2.104 1.093 -0.827
H -3.237 -2.106 -0.718
H -0.925 -2.470 0.070
H 1.210 -1.715 0.641
H 1.804 1.279 0.381
H 3.474 -1.181 1.279
H 5.276 0.380 1.616
H -0.145 1.730 -0.298
H -2.442 2.087 -1.079

Vibrational wavenumbers, cm⁻¹: 20, 56, 63, 131, 133, 149, 199, 279, 282, 385, 405, 417, 496, 508, 551, 558, 619, 658, 720, 748, 748, 785, 840, 847, 864, 889, 937, 974, 989, 1002, 1037, 1121, 1133, 1197, 1214, 1227, 1246, 1293, 1321, 1332, 1350, 1382, 1443, 1545, 1600, 1631, 1654, 1681, 2279, 3146, 3168, 3185, 3187, 3200, 3211, 3214, 3234
Zero-point energy: 97.9 kcal/mol
Entropy at 298.15 K (vibrations below 60 cm^-1 counted as 60): 458.6 J/(mol K)
Rotational constants (GHz): 2.327, 0.227, 0.207

N#Cc1ccc(/C=C\C=C/Cl)cc1, C11H8ClN

21
N#Cc1ccc(/C=C\C=C/Cl)cc1
N 4.222 2.503 2.118
C 3.387 1.812 1.710
C 2.353 0.956 1.205
C 1.764 1.228 -0.031
C 0.764 0.399 -0.516
C 0.331 -0.710 0.220
C -0.721 -1.612 -0.266
C -1.856 -1.267 -0.904
C -2.315 0.085 -1.149
C -3.383 0.416 -1.884
Cl -4.359 -0.729 -2.724
C 0.954 -0.985 1.443
C 1.948 -0.159 1.941
H 2.100 2.078 -0.608
H 0.337 0.593 -1.489
H -0.562 -2.664 -0.062
H -2.516 -2.062 -1.224
H -1.792 0.906 -0.677
H -3.714 1.434 -2.009
H 0.643 -1.851 2.012
H 2.415 -0.371 2.892

Vibrational wavenumbers, cm⁻¹: 32, 42, 82, 116, 150, 150, 221, 254, 346, 387, 409, 422, 526, 538, 558, 570, 650, 674, 709, 750, 766, 776, 798, 834, 859, 877, 953, 982, 997, 1002, 1039, 1073, 1130, 1194, 1206, 1220, 1232, 1269, 1316, 1341, 1354, 1432, 1451, 1543, 1595, 1619, 1657, 1679, 2279, 3160, 3181, 3187, 3190, 3198, 3211, 3213, 3231
Zero-point energy: 98.1 kcal/mol
Entropy at 298.15 K (vibrations below 60 cm^-1 counted as 60): 453.2 J/(mol K)
Rotational constants (GHz): 2.417, 0.241, 0.224

N#Cc1ccc(/C=C\C=C\Cl)cc1, C11H8ClN

21
N#Cc1ccc(/C=C\C=C\Cl)cc1
N -2.936 0.286 4.439
C -2.434 0.124 3.407
C -1.812 -0.076 2.131
C -0.448 -0.361 2.057
C 0.149 -0.555 0.821
C -0.596 -0.462 -0.360
C 0.002 -0.669 -1.685
C 1.202 -0.230 -2.110
C 2.119 0.615 -1.372
C 3.328 0.915 -1.858
Cl 4.430 1.944 -1.033
C -1.969 -0.204 -0.264
C -2.576 -0.003 0.964
H 0.132 -0.439 2.964
H 1.198 -0.811 0.772
H -0.611 -1.214 -2.393
H 1.502 -0.493 -3.117
H 1.813 1.036 -0.425
H 3.702 0.537 -2.798
H -2.560 -0.149 -1.168
H -3.633 0.206 1.028

Vibrational wavenumbers, cm⁻¹: 32, 52, 85, 126, 156, 170, 196, 262, 283, 386, 411, 415, 424, 512, 547, 563, 625, 656, 713, 748, 774, 830, 832, 858, 869, 881, 959, 981, 995, 1005, 1039, 1098, 1130, 1197, 1213, 1225, 1237, 1269, 1315, 1321, 1342, 1431, 1446, 1544, 1597, 1623, 1658, 1679, 2280, 3154, 3172, 3188, 3194, 3200, 3208, 3212, 3214
Zero-point energy: 98.0 kcal/mol
Entropy at 298.15 K (vibrations below 60 cm^-1 counted as 60): 456.0 J/(mol K)
Rotational constants (GHz): 1.390, 0.275, 0.237